**Electron affinities of radicals (calculated, isolated molecules, 298.15 K, machine-learned potential, ±0.02 eV)**

radical: anion | electron affinity (eV)
C[N]C1CCSC1OC: C[N-]C1CCSC1OC | 1.144
CC(=O)OCC(=O)C(=O)[CH]N: CC(=O)OCC(=O)C(=O)[CH-]N | 1.816
CC(=O)OCC(=O)C(=O)C[NH]: CC(=O)OCC(=O)C(=O)C[NH-] | 2.022
CC([CH]S(C)(=O)=O)CC(C)(C)C: CC([CH-]S(C)(=O)=O)CC(C)(C)C | 2.061
[O]CCCc1cccc(Br)c1: [O-]CCCc1cccc(Br)c1 | 2.263
[CH2]S(=O)(=O)CC(C)CC(C)(C)C: [CH2-]S(=O)(=O)CC(C)CC(C)(C)C | 2.323
[CH2]C(=O)OCC(=O)C(=O)CN: [CH2-]C(=O)OCC(=O)C(=O)CN | 2.415
CC(=O)O[CH]C(=O)C(=O)CN: CC(=O)O[CH-]C(=O)C(=O)CN | 2.468
[C]#Cc1cnc(C(C)(C)C)cn1: [C-]#Cc1cnc(C(C)(C)C)cn1 | 3.537